Reaction energies, computed (isolated molecules, 298.15 K, machine-learned potential, ±3 kJ/mol)

reaction                                                                                             type                                             ΔH (kJ/mol)
CC(=O)OCC#CCc1ccccc1 + O[N+](=O)[O-] (nitric acid) ⇌ CC(=O)OCC#CCc1ccc([N+](=O)[O-])cc1 + O (water)  nitration of the aromatic ring with nitric acid  -122
CC(=O)OCC#CCc1ccccc1 + O (water) ⇌ CC(=O)O (acetic acid) + OCC#CCc1ccccc1                            hydrolysis of the C(=O)-O bond                   18
CC(=O)OCC#CCc1ccccc1 + C (methane) ⇌ C#CCc1ccccc1 (propargylbenzene) + CCOC(C)=O (ethyl acetate)     exchange of groups with methane                  16
CC(=O)OCC#CCc1ccccc1 + C (methane) ⇌ CC#CCc1ccccc1 + COC(C)=O (methyl acetate)                       exchange of groups with methane                  10
CC(=O)CC#CCC(F)F + [H][H] (hydrogen) ⇌ CC(O)CC#CCC(F)F                                               hydrogenation of the C=O bond                    -67
CC(=O)CC#CCC(F)F + ClCl (chlorine) ⇌ O=C(CCl)CC#CCC(F)F + Cl (hydrogen chloride)                     chlorination of a saturated carbon               -105
CC(=O)CC#CCC(F)F + NO (hydroxylamine) ⇌ CC(CC#CCC(F)F)=NO + O (water)                                oxime formation                                  -45
CC(=O)CC#CCC(F)F + CN (methylamine) ⇌ CN=C(C)CC#CCC(F)F + O (water)                                  imine formation with methylamine                 -3
C#CCC=NCC(=O)OC + ClCl (chlorine) ⇌ C#CCC=NC(Cl)C(=O)OC + Cl (hydrogen chloride)                     chlorination of a saturated carbon               -118
C#CCC=NCC(=O)OC + C (methane) ⇌ C#CCC=NC + COC(C)=O (methyl acetate)                                 exchange of groups with methane                  3
C#CCC=NCC(=O)OC + C (methane) ⇌ C#CCC=NCC + COC=O (methyl formate)                                   exchange of groups with methane                  26
C#CCC=NCC(=O)OC + O (water) ⇌ C#CCC=NCC(=O)O + CO (methanol)                                         hydrolysis of the C(=O)-O bond                   18